# Reaction enthalpies from bond strengths (calculated, gas phase, 298.15 K, bond dissociation enthalpies in kJ/mol, machine-learned potential, ±2 kJ/mol)

COC(C)(C)CN + chlorine, ClCl → COC(C)(Cl)CN + chloromethane, CCl
Broken: C-C in COC(C)(C)CN 359.7, Cl-Cl in chlorine, ClCl 242.0
Formed: C-Cl in COC(C)(Cl)CN 362.2, C-Cl in chloromethane, CCl 349.7
ΔH = 601.7 - 711.9 = -110.2 kJ/mol